Relaxed molecules, calculated positions (nm). Atoms in the order of the SMILES, hydrogens last

{"atoms": ["C", "O", "C", "C", "C", "C", "C", "N", "C", "C", "O", "C", "C", "H", "H", "H", "H", "H", "H", "H", "H", "H", "H", "H", "H", "H"],
 "positions": [[0.0256, 0.4064, -0.2371], [-0.0448, 0.2854, -0.2567], [-0.0056, 0.1788, -0.182], [0.0985, 0.1812, -0.09], [0.1293, 0.0651, -0.0186], [0.059, -0.0526, -0.038], [0.0928, -0.177, 0.0397], [-0.0214, -0.221, 0.1186], [-0.0086, -0.2272, 0.2442], [-0.1249, -0.2701, 0.3282], [-0.2379, -0.2993, 0.2507], [-0.0454, -0.0532, -0.1312], [-0.0777, 0.0607, -0.2023], [0.0174, 0.4404, -0.1338], [-0.0208, 0.4791, -0.303], [0.1309, 0.3955, -0.2634], [0.1557, 0.271, -0.0725], [0.2102, 0.0679, 0.0533], [0.1805, -0.1585, 0.1027], [0.1173, -0.258, -0.0292], [0.0846, -0.2019, 0.2957], [-0.1474, -0.1903, 0.3997], [-0.0955, -0.3579, 0.3867], [-0.2116, -0.2811, 0.1594], [-0.102, -0.144, -0.1469], [-0.1583, 0.0611, -0.2743]]}

SMILES: COc1ccc(C/N=C/CO)cc1

{"atoms": ["C", "O", "C", "O", "C", "N", "C", "O", "C", "Si", "H", "H", "H", "H", "H", "H", "H", "H", "H", "H", "H"],
 "positions": [[0.2191, 0.0077, -0.2648], [0.1015, -0.0583, -0.2159], [0.068, -0.026, -0.0909], [0.1286, 0.0516, -0.0217], [-0.0586, -0.0978, -0.0489], [-0.0815, -0.0876, 0.0926], [-0.0103, -0.1705, 0.1729], [0.0668, -0.2551, 0.132], [-0.1613, 0.0216, 0.146], [-0.0975, 0.1985, 0.1215], [0.2338, -0.0299, -0.3653], [0.2039, 0.1154, -0.2656], [0.3042, -0.0161, -0.2017], [-0.0494, -0.2026, -0.077], [-0.1426, -0.0544, -0.1031], [-0.0306, -0.1544, 0.2797], [-0.1711, 0.0054, 0.2536], [-0.2628, 0.0152, 0.1055], [0.0298, 0.2212, 0.1913], [-0.0874, 0.2323, -0.0216], [-0.2025, 0.2838, 0.1817]]}

SMILES: COC(=O)CN(C=O)C[SiH3]